Calculated heats of reaction (gas phase, 298.15 K, ±3 kJ/mol)

{"reaction": "CSCC(=O)C[N+](=O)[O-] + 3 [H][H] → CSCC(=O)CN + 2 O", "type": "reduction of the nitro group with hydrogen", "delta_h_kj_per_mol": -453.6}
{"reaction": "CSCC(=O)C[N+](=O)[O-] + ClCl → O=C(CSCCl)C[N+](=O)[O-] + Cl", "type": "chlorination of a saturated carbon", "delta_h_kj_per_mol": -108.5}
{"reaction": "CSCC(=O)C[N+](=O)[O-] + C#N → CSCC(O)(C#N)C[N+](=O)[O-]", "type": "addition of hydrogen cyanide to the carbonyl group", "delta_h_kj_per_mol": -51.4}
{"reaction": "CSCC(=O)C[N+](=O)[O-] + [H][H] → CSCC(O)C[N+](=O)[O-]", "type": "hydrogenation of the C=O bond", "delta_h_kj_per_mol": -81.1}